Computed reaction thermochemistry (gas phase, 298.15 K, ±3 kJ/mol):

reaction: type | reaction enthalpy (kJ/mol)
- O=CCCC(=O)O + methylamine, CN -> CNC(=O)CCC=O + water, O: condensation of the acid with methylamine | -29.0
- O=CCCC(=O)O + methane, C -> formaldehyde, C=O + CCCC(=O)O: exchange of groups with methane | 47.5
- CCCNS(=O)(=O)c1cccc(C(N)=O)c1 + chlorine, ClCl -> NC(=O)c1cccc(S(=O)(=O)NCCCCl)c1 + hydrogen chloride, Cl: chlorination of a saturated carbon | -123.3
- CCCNS(=O)(=O)c1cccc(C(N)=O)c1 + chlorine, ClCl -> CC(Cl)CNS(=O)(=O)c1cccc(C(N)=O)c1 + hydrogen chloride, Cl: chlorination of a saturated carbon | -134.5
- CC#CC1COOO1 + hydrogen, [H][H] -> CC=CC1COOO1: hydrogenation of the C#C bond to C=C | -178.0
- CC#CC1COOO1 + chlorine, ClCl -> CC#CC1(Cl)COOO1 + hydrogen chloride, Cl: chlorination of a saturated carbon | -121.0
- COc1ccc(-c2ccc(CC#N)[nH]2)cc1 + nitric acid, O[N+](=O)[O-] -> COc1ccc(-c2[nH]c(CC#N)cc2[N+](=O)[O-])cc1 + water, O: nitration of the aromatic ring with nitric acid | -120.2
- COc1ccc(-c2ccc(CC#N)[nH]2)cc1 + water, O -> COc1ccc(-c2ccc(CC(N)=O)[nH]2)cc1: addition of water to the C≡N bond | -84.8
- C#CC1CCCC(N(C)C)O1 + chlorine, ClCl -> C#CC1CCCC(Cl)(N(C)C)O1 + hydrogen chloride, Cl: chlorination of a saturated carbon | -153.7
- C#CC1CCCC(N(C)C)O1 + hydrogen, [H][H] -> C=CC1CCCC(N(C)C)O1: hydrogenation of the C#C bond to C=C | -178.9
- CC(C)C(O)C=CC(=O)CN + hydrogen bromide, Br -> CC(C)C(O)CC(Br)C(=O)CN: addition of hydrogen bromide to the C=C bond | -60.2
- CC(C)C(O)C=CC(=O)CN + methanol, CO -> COC(O)(C=CC(O)C(C)C)CN: addition of methanol to the carbonyl group | -40.6
- NC(=S)CC1CO1 + chlorine, ClCl -> NC(=S)CC1OC1Cl + hydrogen chloride, Cl: chlorination of a saturated carbon | -124.3
- COC1CN(O)CCO1 + chlorine, ClCl -> COC1CN(O)CC(Cl)O1 + hydrogen chloride, Cl: chlorination of a saturated carbon | -131.4
- COC1CN(O)CCO1 + chlorine, ClCl -> COC1(Cl)CN(O)CCO1 + hydrogen chloride, Cl: chlorination of a saturated carbon | -144.0